# Calculated bond strengths (gas phase, 298.15 K, some bonds left out, machine-learned potential, ±2 kJ/mol)

## CCc1cc(Cc2ccccc2)nc(SC)n1

bond: radicals formed; bond dissociation enthalpy (kJ/mol)
C-C: [CH3] (methyl radical) + [CH2]c1cc(Cc2ccccc2)nc(SC)n1; 336
C-C: [CH2]C (ethyl radical) + CSc1n[c]cc(Cc2ccccc2)n1; 417
C-C: CCc1c[c]nc(SC)n1 + [CH2]c1ccccc1 (benzyl radical); 367
C-C: [CH2]c1cc(CC)nc(SC)n1 + [c]1ccccc1 (phenyl radical); 390
C-S: CCc1cc(Cc2ccccc2)n[c]n1 + C[S]; 362
C-S: CCc1cc(Cc2ccccc2)nc([S])n1 + [CH3] (methyl radical); 321
C-H: [CH2]Cc1cc(Cc2ccccc2)nc(SC)n1 + [H] (hydrogen atom); 428
C-H: C[CH]c1cc(Cc2ccccc2)nc(SC)n1 + [H] (hydrogen atom); 370
C-H: CCc1[c]c(Cc2ccccc2)nc(SC)n1 + [H] (hydrogen atom); 480
C-H: CCc1cc([CH]c2ccccc2)nc(SC)n1 + [H] (hydrogen atom); 355
C-H: CCc1cc(Cc2[c]cccc2)nc(SC)n1 + [H] (hydrogen atom); 471
C-H: CCc1cc(Cc2c[c]ccc2)nc(SC)n1 + [H] (hydrogen atom); 471
C-H: CCc1cc(Cc2cc[c]cc2)nc(SC)n1 + [H] (hydrogen atom); 472
C-H: [CH2]Sc1nc(CC)cc(Cc2ccccc2)n1 + [H] (hydrogen atom); 397

## CCc1cc(OC)nc(NC(C)=O)n1

C-C: [CH3] (methyl radical) + [CH2]c1cc(OC)nc(NC(C)=O)n1; 337
C-C: [CH2]C (ethyl radical) + COc1c[c]nc(NC(C)=O)n1; 423
C-O: CCc1c[c]nc(NC(C)=O)n1 + C[O] (methoxy radical); 446
C-O: CCc1cc([O])nc(NC(C)=O)n1 + [CH3] (methyl radical); 328
C-N: CCc1cc(OC)n[c]n1 + CC([NH])=O; 471
C-N: CCc1cc(OC)nc([NH])n1 + C[C]=O (acetyl radical); 384
C-C: CCc1cc(OC)nc(N[C]=O)n1 + [CH3] (methyl radical); 369
C-H: [CH2]Cc1cc(OC)nc(NC(C)=O)n1 + [H] (hydrogen atom); 428
C-H: CCc1[c]c(OC)nc(NC(C)=O)n1 + [H] (hydrogen atom); 490
C-H: [CH2]Oc1cc(CC)nc(NC(C)=O)n1 + [H] (hydrogen atom); 415
N-H: CCc1cc(OC)nc([N]C(C)=O)n1 + [H] (hydrogen atom); 445
C-H: [CH2]C(=O)Nc1nc(CC)cc(OC)n1 + [H] (hydrogen atom); 410

## CCc1cc(S)nc(C(N)=O)n1

C-C: [CH3] (methyl radical) + [CH2]c1cc(S)nc(C(N)=O)n1; 337
C-C: [CH2]C (ethyl radical) + NC(=O)c1n[c]cc(S)n1; 422
C-S: CCc1c[c]nc(C(N)=O)n1 + [SH] (sulfanyl radical); 359
C-C: CCc1cc(S)n[c]n1 + N[C]=O; 403
C-N: CCc1cc(S)nc([C]=O)n1 + [NH2] (amino radical); 428
C-H: [CH2]Cc1cc(S)nc(C(N)=O)n1 + [H] (hydrogen atom); 427
C-H: C[CH]c1cc(S)nc(C(N)=O)n1 + [H] (hydrogen atom); 371
C-H: CCc1[c]c(S)nc(C(N)=O)n1 + [H] (hydrogen atom); 480
S-H: CCc1cc([S])nc(C(N)=O)n1 + [H] (hydrogen atom); 373
N-H: CCc1cc(S)nc(C([NH])=O)n1 + [H] (hydrogen atom); 483

## CCc1cc(SC)nc(CN)n1

C-C: [CH3] (methyl radical) + [CH2]c1cc(SC)nc(CN)n1; 335
C-C: [CH2]C (ethyl radical) + CSc1c[c]nc(CN)n1; 418
C-S: CCc1c[c]nc(CN)n1 + C[S]; 356
C-S: CCc1cc([S])nc(CN)n1 + [CH3] (methyl radical); 322
C-C: CCc1cc(SC)n[c]n1 + [CH2]N; 395
C-N: [CH2]c1nc(CC)cc(SC)n1 + [NH2] (amino radical); 321
C-H: [CH2]Cc1cc(SC)nc(CN)n1 + [H] (hydrogen atom); 428
C-H: C[CH]c1cc(SC)nc(CN)n1 + [H] (hydrogen atom); 369
C-H: CCc1[c]c(SC)nc(CN)n1 + [H] (hydrogen atom); 480
C-H: [CH2]Sc1cc(CC)nc(CN)n1 + [H] (hydrogen atom); 398
C-H: CCc1cc(SC)nc([CH]N)n1 + [H] (hydrogen atom); 321
N-H: CCc1cc(SC)nc(C[NH])n1 + [H] (hydrogen atom); 418